**Reaction thermochemistry, calculated (isolated molecules, 298.15 K, machine-learned potential, ±3 kJ/mol)**

reaction	type	ΔH (kJ/mol)	Gibbs energy of reaction (kJ/mol)
O=C(O)CCNC(=O)Cc1ccncc1 + water, O -> NCCC(=O)O + O=C(O)Cc1ccncc1	hydrolysis of the C(=O)-N bond	39	28
O=C(O)CNC(=O)CBr + methanol, CO -> COC(=O)CNC(=O)CBr + water, O	esterification with methanol	-22	-17